Conformers of c1cc2ccc(C3CC3)cc2o1 (calculated, isolated molecules, atoms numbered as in the SMILES, hydrogens last, ±0.1 kcal/mol):

conformer	shape	energy above the lowest (kcal/mol)
1	C5-C6-C7-C8 35°	0.00
2	C5-C6-C7-C8 -145°	0.03
3	C5-C6-C7-C8 -56°	0.80